## Electron affinities of radicals, calculated (gas phase, 298.15 K, from a machine-learned potential, ±2 kJ/mol)

| radical | anion | electron affinity (kJ/mol) |
| --- | --- | --- |
| [C]#CCc1ccc(OC)cc1 | [C-]#CCc1ccc(OC)cc1 | 297.6 |